Bond dissociation enthalpy by substituent, computed (isolated molecules, 298.15 K, from a machine-learned potential, ±0.6 kcal/mol)

| substituent | molecule | product | bond dissociation enthalpy (kcal/mol) |
| --- | --- | --- | --- |
| cyclopropyl | CC(=O)ONC(=O)NC1CC1 | CC(=O)ON[C]=O + [NH]C1CC1 | 90.4 |
| H | CC(=O)ONC(N)=O | CC(=O)ON[C]=O + [NH2] | 98.3 |
| nitro | CC(=O)ONC(=O)N[N+](=O)[O-] | CC(=O)ON[C]=O + [NH][N+](=O)[O-] | 90.2 |
| benzyl | CC(=O)ONC(=O)NCc1ccccc1 | CC(=O)ON[C]=O + [NH]Cc1ccccc1 | 97.1 |
| methoxycarbonyl | COC(=O)NC(=O)NOC(C)=O | COC([NH])=O + CC(=O)ON[C]=O | 102.7 |
| cyanomethyl | CC(=O)ONC(=O)NCC#N | CC(=O)ON[C]=O + N#CC[NH] | 95.6 |
| aminomethyl | CC(=O)ONC(=O)NCN | CC(=O)ON[C]=O + [NH]CN | 96.3 |

| substituent | molecule | product | bond dissociation enthalpy (kcal/mol) |
| --- | --- | --- | --- |
| methylsulfonyl | CS(=O)(=O)c1ccc2ccc(O)cc2n1 | CS(=O)(=O)c1ccc2c[c]c(O)cc2n1 + [H] | 114.5 |
| acetoxy | CC(=O)Oc1ccc2ccc(O)cc2n1 | CC(=O)Oc1ccc2c[c]c(O)cc2n1 + [H] | 114.4 |
| benzyl | Oc1ccc2ccc(Cc3ccccc3)nc2c1 | Oc1[c]cc2ccc(Cc3ccccc3)nc2c1 + [H] | 114.3 |
| vinyl | C=Cc1ccc2ccc(O)cc2n1 | C=Cc1ccc2c[c]c(O)cc2n1 + [H] | 114.4 |
| trifluoromethyl | Oc1ccc2ccc(C(F)(F)F)nc2c1 | Oc1[c]cc2ccc(C(F)(F)F)nc2c1 + [H] | 114.6 |
| dimethylamino | CN(C)c1ccc2ccc(O)cc2n1 | CN(C)c1ccc2c[c]c(O)cc2n1 + [H] | 114.4 |
| methylthio | CSc1ccc2ccc(O)cc2n1 | CSc1ccc2c[c]c(O)cc2n1 + [H] | 114.3 |
| aminomethyl | NCc1ccc2ccc(O)cc2n1 | NCc1ccc2c[c]c(O)cc2n1 + [H] | 114.3 |
| amino | Nc1ccc2ccc(O)cc2n1 | Nc1ccc2c[c]c(O)cc2n1 + [H] | 114.5 |
| cyano | N#Cc1ccc2ccc(O)cc2n1 | N#Cc1ccc2c[c]c(O)cc2n1 + [H] | 114.7 |
| fluoro | Oc1ccc2ccc(F)nc2c1 | Oc1[c]cc2ccc(F)nc2c1 + [H] | 114.6 |
| H | Oc1ccc2cccnc2c1 | Oc1[c]cc2cccnc2c1 + [H] | 114.4 |